Computed bond lengths and angles (gas phase, atoms numbered as in the SMILES, hydrogens last):

C#Cc1nc2ccc(C=C)cc2[nH]1:

bond	length (Å)
C1#C2	1.206
C2-C3	1.421
C3:N4	1.312
N4:C5	1.381
C5:C6	1.399
C6:C7	1.379
C7:C8	1.416
C8-C9	1.468
C9=C10	1.337
C8:C11	1.391
C11:C12	1.392
C12:N13	1.374
N13:C3	1.374
C12:C5	1.403
C1-H14	1.062
C6-H15	1.080
C7-H16	1.080
C9-H17	1.085
C10-H18	1.080
C10-H19	1.080
C11-H20	1.082
N13-H21	1.003

angle	value (degrees)
C1-C2-C3	178.1
C2-C3-N4	125.9
C2-C3-N13	120.9
N4-C3-N13	113.2
C3-N4-C5	104.5
N4-C5-C6	129.7
N4-C5-C12	110.8
C6-C5-C12	119.6
C5-C6-C7	118.1
C6-C7-C8	122.3
C7-C8-C9	122.0
C7-C8-C11	119.9
C9-C8-C11	118.1
C8-C9-C10	126.9

C=C(C)[C@@H](CB(O)O)OC(C)=O:

bond	length (Å)
C1=C2	1.334
C2-C3	1.499
C2-C4	1.505
C4-C5	1.519
C5-B6	1.584
B6-O7	1.356
B6-O8	1.366
C4-O9	1.461
O9-C10	1.334
C10-C11	1.498
C10=O12	1.212
C1-H13	1.081
C1-H14	1.082
C3-H15	1.087
C3-H16	1.090
C3-H17	1.090
C4-H18	1.089
C5-H19	1.095
C5-H20	1.092
O7-H21	0.967
O8-H22	0.960
C11-H23	1.084
C11-H24	1.086
C11-H25	1.089

angle	value (degrees)
C1-C2-C3	122.9
C1-C2-C4	119.5
C3-C2-C4	117.5
C2-C4-C5	113.8
C2-C4-O9	106.1
C5-C4-O9	109.0
C4-C5-B6	118.1
C5-B6-O7	126.2
C5-B6-O8	115.8
O7-B6-O8	118.1
C4-O9-C10	118.1
O9-C10-C11	111.5
O9-C10-O12	124.3
C11-C10-O12	124.3